Calculated positions (nm), relaxed molecules. Atoms in the order of the SMILES, hydrogens last

C1: at (-0.0725, -0.0612, 0.3699)
P2: at (-0.0496, 0.0345, 0.2142)
C3: at (-0.2159, 0.0072, 0.1409)
C4: at (0.0512, -0.0889, 0.1265)
C5: at (0.0924, -0.0874, -0.0012)
C6: at (0.0568, 0.0207, -0.0946)
O7: at (-0.0183, 0.1123, -0.0697)
O8: at (0.1203, 0.0070, -0.2121)
C9: at (0.0927, 0.1125, -0.3089)
N10: at (0.1653, 0.0909, -0.4285)
H11: at (-0.1132, -0.1608, 0.3523)
H12: at (0.0231, -0.0702, 0.4216)
H13: at (-0.1405, -0.0065, 0.4351)
H14: at (-0.2202, 0.0530, 0.0427)
H15: at (-0.2890, 0.0557, 0.2057)
H16: at (-0.2400, -0.0989, 0.1338)
H17: at (0.0885, -0.1702, 0.1882)
H18: at (0.1576, -0.1647, -0.0396)
H19: at (-0.0143, 0.1125, -0.3283)
H20: at (0.1206, 0.2072, -0.2635)
H21: at (0.1404, 0.0034, -0.4721)
H22: at (0.2649, 0.0918, -0.4124)

SMILES: CP(C)/C=C\C(=O)OCN

---

O1: at (0.0913, 0.0459, -0.3375)
C2: at (-0.0007, 0.0770, -0.2658)
O3: at (-0.1048, 0.1508, -0.3104)
C4: at (-0.0166, 0.0428, -0.1243)
C5: at (0.0810, -0.0281, -0.0656)
O6: at (0.0864, -0.0693, 0.0613)
C7: at (-0.0234, -0.0341, 0.1442)
C8: at (0.0042, -0.0866, 0.2820)
F9: at (0.1050, -0.0131, 0.3415)
H10: at (-0.0862, 0.1690, -0.4033)
H11: at (-0.1054, 0.0768, -0.0737)
H12: at (0.1680, -0.0587, -0.1220)
H13: at (-0.0349, 0.0744, 0.1467)
H14: at (-0.1151, -0.0791, 0.1053)
H15: at (-0.0852, -0.0774, 0.3437)
H16: at (0.0360, -0.1906, 0.2779)

SMILES: O=C(O)/C=C/OCCF

---

C1: at (-0.2128, -0.2690, -0.0707)
C2: at (-0.0632, -0.2843, -0.0953)
C3: at (-0.0386, -0.3176, -0.2427)
C4: at (-0.0086, -0.3982, -0.0086)
C5: at (0.0130, -0.1592, -0.0615)
C6: at (-0.0368, -0.0446, -0.0134)
C7: at (0.0483, 0.0694, 0.0168)
N8: at (0.0005, 0.1778, 0.0641)
C9: at (0.0929, 0.2845, 0.0913)
C10: at (0.0588, 0.4226, 0.0314)
C11: at (0.1068, 0.4865, 0.1636)
C12: at (0.0845, 0.3495, 0.2311)
H13: at (-0.2337, -0.2473, 0.0340)
H14: at (-0.2642, -0.3616, -0.0968)
H15: at (-0.2549, -0.1889, -0.1315)
H16: at (-0.0770, -0.2387, -0.3074)
H17: at (0.0680, -0.3294, -0.2627)
H18: at (-0.0886, -0.4110, -0.2690)
H19: at (-0.0584, -0.4920, -0.0337)
H20: at (0.0985, -0.4114, -0.0246)
H21: at (-0.0250, -0.3777, 0.0971)
H22: at (0.1205, -0.1651, -0.0783)
H23: at (-0.1425, -0.0315, 0.0060)
H24: at (0.1557, 0.0577, -0.0026)
H25: at (0.1965, 0.2568, 0.0678)
H26: at (-0.0491, 0.4312, 0.0203)
H27: at (0.1077, 0.4510, -0.0615)
H28: at (0.2126, 0.5124, 0.1595)
H29: at (0.0510, 0.5716, 0.2019)
H30: at (0.1550, 0.3160, 0.3068)
H31: at (-0.0172, 0.3401, 0.2687)

SMILES: CC(C)(C)/C=C/C=N/C1CCC1

---

C1: at (-0.1904, -0.0387, -0.1102)
S2: at (-0.1363, 0.0295, 0.0472)
C3: at (0.0464, 0.0155, 0.0286)
C4: at (0.1061, 0.0813, 0.1524)
N5: at (0.0982, -0.1191, 0.0159)
C6: at (0.0845, 0.0900, -0.0924)
N7: at (0.1107, 0.1466, -0.1899)
H8: at (-0.1606, -0.1427, -0.1210)
H9: at (-0.1526, 0.0208, -0.1930)
H10: at (-0.2990, -0.0338, -0.1095)
H11: at (0.0717, 0.1839, 0.1621)
H12: at (0.0753, 0.0251, 0.2406)
H13: at (0.2146, 0.0794, 0.1451)
H14: at (0.0661, -0.1629, -0.0694)
H15: at (0.0655, -0.1747, 0.0937)

SMILES: CS[C@@](C)(N)C#N